# Conformers of CN(c1cnc2cncnc2c1)C1CCCCC1 (computed, gas phase, atoms numbered as in the SMILES, hydrogens last, ±0.004 eV)

conformer: shape, relative energy (eV)
- 1: C1-N2-C3-C4 -22°; C1-N2-C13-C14 -74°; N2 on C13 equatorial, 0.000
- 2: C1-N2-C3-C4 64°; C1-N2-C13-C14 -44°; N2 on C13 axial, 0.116
- 3: C1-N2-C3-C4 -11°; C1-N2-C13-C14 120°; N2 on C13 equatorial, 0.124
- 4: C1-N2-C3-C4 -69°; C1-N2-C13-C14 -179°; N2 on C13 equatorial, 0.211